Bond dissociation enthalpy by substituent, calculated (gas phase, 298.15 K, from a machine-learned potential, ±1.9 kJ/mol)

substituent: molecule | product | bond dissociation enthalpy (kJ/mol)
methylthio: C=CCCC(N)SC | C=CC[CH]C(N)SC + [H] | 412.9
4-fluorophenyl: C=CCCC(N)c1ccc(F)cc1 | C=CC[CH]C(N)c1ccc(F)cc1 + [H] | 414.7
H: C=CCCCN | C=CC[CH]CN + [H] | 415.6
2-thienyl: C=CCCC(N)c1cccs1 | C=CC[CH]C(N)c1cccs1 + [H] | 415.8
2-furyl: C=CCCC(N)c1ccco1 | C=CC[CH]C(N)c1ccco1 + [H] | 417.8
ethyl: C=CCCC(N)CC | C=CC[CH]C(N)CC + [H] | 418.2
phenoxy: C=CCCC(N)Oc1ccccc1 | C=CC[CH]C(N)Oc1ccccc1 + [H] | 418.6
cyano: C=CCCC(N)C#N | C=CC[CH]C(N)C#N + [H] | 422.0